Calculated bonds broken and formed (gas phase, 298.15 K, bond dissociation enthalpies in kJ/mol, machine-learned potential, ±2 kJ/mol):

OC(O)Cc1cccs1 + Br (hydrogen bromide) -> OC(O)Br + Cc1cccs1 (2-methylthiophene): ΔH 30 kJ/mol
  broken: C-C in OC(O)Cc1cccs1 324, Br-H in Br (hydrogen bromide) 365
  formed: C-Br in OC(O)Br 295, C-H in Cc1cccs1 (2-methylthiophene) 364

OCCC(O)(O)Cc1ccc(Cl)cc1 + O (water) -> OCCO (ethylene glycol) + OC(O)Cc1ccc(Cl)cc1: ΔH 78 kJ/mol
  broken: C-C in OCCC(O)(O)Cc1ccc(Cl)cc1 383, O-H in O (water) 496
  formed: C-O in OCCO (ethylene glycol) 400, C-H in OC(O)Cc1ccc(Cl)cc1 401

C#CC(O)(C[N+](=O)[O-])OC + S (hydrogen sulfide) -> COC(O)(S)C[N+](=O)[O-] + C#C (acetylene): ΔH 16 kJ/mol
  broken: C-C in C#CC(O)(C[N+](=O)[O-])OC 490, S-H in S (hydrogen sulfide) 380
  formed: C-S in COC(O)(S)C[N+](=O)[O-] 297, C-H in C#C (acetylene) 557

C#CCC(O)(CN)OC + O (water) -> CO (methanol) + C#CCC(O)(O)CN: ΔH 5 kJ/mol
  broken: C-O in C#CCC(O)(CN)OC 347, O-H in O (water) 496
  formed: C-O in CO (methanol) 384, O-H in C#CCC(O)(O)CN 454

C#CCC(O)(Cc1ccc(N)cc1)OC + ClCl (chlorine) -> Cl (hydrogen chloride) + C#CC(Cl)C(O)(Cc1ccc(N)cc1)OC: ΔH -103 kJ/mol
  broken: H-C in C#CCC(O)(Cc1ccc(N)cc1)OC 378, Cl-Cl in ClCl (chlorine) 242
  formed: H-Cl in Cl (hydrogen chloride) 431, C-Cl in C#CC(Cl)C(O)(Cc1ccc(N)cc1)OC 292

C#CCC(O)(Cl)OC + CCl (chloromethane) -> COC(C)(O)Cl + C#CCCl (chloromethylacetylene): ΔH 10 kJ/mol
  broken: C-C in C#CCC(O)(Cl)OC 328, C-Cl in CCl (chloromethane) 350
  formed: C-C in COC(C)(O)Cl 377, C-Cl in C#CCCl (chloromethylacetylene) 291